Calculated conformers (isolated molecules, atoms numbered as in the SMILES, hydrogens last, ±0.4 kJ/mol)

**COc1ccc(-c2ccnc(C(C)C)n2)cc1**

conformer,shape,relative energy (kJ/mol)
1,C1-O2-C3-C4 -1°; C5-C6-C7-C8 -170°; N10-C11-C12-C13 -119°,0.0
2,C1-O2-C3-C4 180°; C5-C6-C7-C8 20°; N10-C11-C12-C13 141°,0.3
3,C1-O2-C3-C4 1°; C5-C6-C7-C8 160°; N10-C11-C12-C13 -53°,0.4
4,C1-O2-C3-C4 -179°; C5-C6-C7-C8 163°; N10-C11-C12-C13 -107°,0.5
5,C1-O2-C3-C4 180°; C5-C6-C7-C8 -161°; N10-C11-C12-C13 62°,0.6

**Nc1ccc([C@@H]2NC(=O)[C@@H]2CCO)cc1**

conformer,shape,relative energy (kJ/mol)
1,H16-N1-C2-C3 -25°; C4-C5-C6-N7 27°; C8-C10-C11-C12 68°; C10-C11-C12-O13 -74°; C11-C12-O13-H27 60°; hydrogen bond O13-H···O9 1.94 Å,0.0
2,H16-N1-C2-C3 157°; C4-C5-C6-N7 -151°; C8-C10-C11-C12 168°; C10-C11-C12-O13 54°; C11-C12-O13-H27 56°,9.0
3,H16-N1-C2-C3 -26°; C4-C5-C6-N7 22°; C8-C10-C11-C12 74°; C10-C11-C12-O13 65°; C11-C12-O13-H27 -166°,11.1
4,H16-N1-C2-C3 -157°; C4-C5-C6-N7 27°; C8-C10-C11-C12 180°; C10-C11-C12-O13 -58°; C11-C12-O13-H27 -66°,11.6

**Nc1ccc([C@@H]2NC(=O)[C@H]2CCO)cc1**

conformer,shape,relative energy (kJ/mol)
1,H16-N1-C2-C3 -157°; C4-C5-C6-N7 -142°; C8-C10-C11-C12 -69°; C10-C11-C12-O13 75°; C11-C12-O13-H27 -58°; hydrogen bond O13-H···O9 1.93 Å,0.0
2,H16-N1-C2-C3 26°; C4-C5-C6-N7 -145°; C8-C10-C11-C12 -69°; C10-C11-C12-O13 75°; C11-C12-O13-H27 -58°; hydrogen bond O13-H···O9 1.93 Å,0.0
3,H16-N1-C2-C3 -26°; C4-C5-C6-N7 36°; C8-C10-C11-C12 26°; C10-C11-C12-O13 -82°; C11-C12-O13-H27 61°; hydrogen bond O13-H···O9 1.99 Å,9.3
4,H16-N1-C2-C3 157°; C4-C5-C6-N7 -145°; C8-C10-C11-C12 179°; C10-C11-C12-O13 -63°; C11-C12-O13-H27 174°,10.3
5,H16-N1-C2-C3 -27°; C4-C5-C6-N7 -149°; C8-C10-C11-C12 63°; C10-C11-C12-O13 -45°; C11-C12-O13-H27 -48°,11.3

**Nc1ccc(/C=C\Cc2cccs2)cc1**

conformer,shape,relative energy (kJ/mol)
1,H16-N1-C2-C3 27°; C4-C5-C6-C7 147°; C6-C7-C8-C9 102°; C7-C8-C9-C10 -18°,0.0
2,H16-N1-C2-C3 27°; C4-C5-C6-C7 143°; C6-C7-C8-C9 114°; C7-C8-C9-C10 136°,2.3
3,H16-N1-C2-C3 157°; C4-C5-C6-C7 -39°; C6-C7-C8-C9 113°; C7-C8-C9-C10 142°,2.3
4,H16-N1-C2-C3 -26°; C4-C5-C6-C7 41°; C6-C7-C8-C9 135°; C7-C8-C9-C10 121°,3.5
5,H16-N1-C2-C3 27°; C4-C5-C6-C7 43°; C6-C7-C8-C9 128°; C7-C8-C9-C10 -77°,5.7

**O=[N+]([O-])[C@@H]1CCN[C@@H]2CC[C@@H]12**

conformer,shape,relative energy (kJ/mol)
1,O1-N2-C4-C5 64°; N2 on C4 equatorial; C9 on C8 equatorial; C10 on C11 equatorial,0.0
2,O1-N2-C4-C5 66°; N2 on C4 equatorial; C9 on C8 equatorial; C10 on C11 equatorial,0.3
3,O1-N2-C4-C5 48°,20.4

**O=[N+]([O-])[C@@H]1CCN[C@@H]2CC[C@H]12**

conformer,shape,relative energy (kJ/mol)
1,O1-N2-C4-C5 26°; N2 on C4 equatorial; C9 on C8 axial; C10 on C11 axial,0.0
2,O1-N2-C4-C5 38°,13.6
3,O1-N2-C4-C5 44°,16.6